Calculated proton affinities (gas phase, 298.15 K, from a machine-learned potential, ±1.9 kJ/mol)

N#CC(O)CCF

ion formed,atom,proton affinity (kJ/mol)
[NH+]#CC(O)CCF,N,785
N#CC([OH2+])CCF,O,745

COC(=O)CCCC=O

ion formed,atom,proton affinity (kJ/mol)
COC(=[OH+])CCCC=O,O,891

C=C(O)CSC

ion formed,atom,proton affinity (kJ/mol)
C=C(O)C[SH+]C,S,846

FC(F)(F)CNCBr

ion formed,atom,proton affinity (kJ/mol)
FC(F)(F)C[NH2+]CBr,N,828

NC(=O)C1COC(O)C1

ion formed,atom,proton affinity (kJ/mol)
NC(=[OH+])C1COC(O)C1,O,918

Brc1cnccn1

ion formed,atom,proton affinity (kJ/mol)
Brc1c[nH+]ccn1,N,859
Brc1cncc[nH+]1,N,856